## Computed enthalpies of homolysis (gas phase, 298.15 K, some bonds left out, ±0.03 eV)

### CS(=O)(=O)CC(=O)Nc1cccc(N)c1

bond,radicals formed,enthalpy of homolysis (eV)
C-H,CS(=O)(=O)CC(=O)Nc1[c]ccc(N)c1 + [H] (hydrogen atom),4.977
C-H,CS(=O)(=O)CC(=O)Nc1cc[c]c(N)c1 + [H] (hydrogen atom),4.945
C-H,CS(=O)(=O)CC(=O)Nc1[c]c(N)ccc1 + [H] (hydrogen atom),4.938
C-N,CS(=O)(=O)CC([NH])=O + Nc1c[c]ccc1,4.934
C-H,CS(=O)(=O)CC(=O)Nc1c[c]cc(N)c1 + [H] (hydrogen atom),4.894
C-H,[CH2]S(=O)(=O)CC(=O)Nc1cccc(N)c1 + [H] (hydrogen atom),4.555
C-N,CS(=O)(=O)CC(=O)Nc1c[c]ccc1 + [NH2] (amino radical),4.548
N-H,CS(=O)(=O)CC(=O)[N]c1cccc(N)c1 + [H] (hydrogen atom),4.327
C-H,CS(=O)(=O)[CH]C(=O)Nc1cccc(N)c1 + [H] (hydrogen atom),4.307
N-H,CS(=O)(=O)CC(=O)Nc1cccc([NH])c1 + [H] (hydrogen atom),3.984
C-C,[CH2]S(C)(=O)=O + Nc1cccc(N[C]=O)c1,3.952
C-N,CS(=O)(=O)C[C]=O + [NH]c1cccc(N)c1,3.868
C-S,[CH3] (methyl radical) + Nc1cccc(NC(=O)C[S](=O)=O)c1,3.232
C-S,C[S](=O)=O + [CH2]C(=O)Nc1cccc(N)c1,2.991

### CNNC1CSCOC1C(=O)C(C)=O

bond,radicals formed,enthalpy of homolysis (eV)
C-H,CNNC1[CH]SCOC1C(=O)C(C)=O + [H] (hydrogen atom),4.254
C-H,[CH2]C(=O)C(=O)C1OCSCC1NNC + [H] (hydrogen atom),4.155
C-H,[CH2]NNC1CSCOC1C(=O)C(C)=O + [H] (hydrogen atom),4.142
C-H,CNNC1CS[CH]OC1C(=O)C(C)=O + [H] (hydrogen atom),3.998
C-C,CNNC1CSCOC1C(=O)[C]=O + [CH3] (methyl radical),3.670
N-H,CN[N]C1CSCOC1C(=O)C(C)=O + [H] (hydrogen atom),3.475
N-H,C[N]NC1CSCOC1C(=O)C(C)=O + [H] (hydrogen atom),3.334
C-C,CNNC1CSCOC1[C]=O + C[C]=O (acetyl radical),3.310
C-N,CN[NH] + CC(=O)C(=O)C1[CH]CSCO1,3.034
N-N,C[NH] + CC(=O)C(=O)C1OCSCC1[NH],2.902
C-N,[CH3] (methyl radical) + CC(=O)C(=O)C1OCSCC1N[NH],2.779

### Cc1csc(C(N)=O)n1

bond,radicals formed,enthalpy of homolysis (eV)
C-H,Cc1[c]sc(C(N)=O)n1 + [H] (hydrogen atom),5.137
N-H,Cc1csc(C([NH])=O)n1 + [H] (hydrogen atom),5.032
C-C,[CH3] (methyl radical) + NC(=O)c1n[c]cs1,4.656
C-N,Cc1csc([C]=O)n1 + [NH2] (amino radical),4.490
C-C,Cc1cs[c]n1 + N[C]=O,4.456
C-H,[CH2]c1csc(C(N)=O)n1 + [H] (hydrogen atom),3.956